**Conformers of Cc1nc2c([nH]1)C[C@@H](C(=O)Oc1cn[nH]n1)CC2 (calculated, gas phase, atoms numbered as in the SMILES, hydrogens last, machine-learned potential, ±0.4 kJ/mol)**

| conformer | shape | energy above the lowest (kJ/mol) |
| --- | --- | --- |
| 1 | C7-C8-C9-O10 16°; C8-C9-O11-C12 -178°; C9-O11-C12-C13 0° | 0.0 |
| 2 | C7-C8-C9-O10 -10°; C8-C9-O11-C12 178°; C9-O11-C12-C13 6° | 1.2 |
| 3 | C7-C8-C9-O10 -13°; C8-C9-O11-C12 179°; C9-O11-C12-C13 -8° | 1.4 |
| 4 | C7-C8-C9-O10 113°; C8-C9-O11-C12 177°; C9-O11-C12-C13 3° | 1.5 |